Computed electron affinities of radicals (isolated molecules, 298.15 K, ±2 kJ/mol):

| radical | anion | electron affinity (kJ/mol) |
| --- | --- | --- |
| [CH2]C(=O)n1ccc(O)c1 | [CH2-]C(=O)n1ccc(O)c1 | 218 |
| CC(=O)n1ccc([O])c1 | CC(=O)n1ccc([O-])c1 | 194 |
| COC[C](O)C(=O)CO | COC[C-](O)C(=O)CO | 191 |
| COCC([O])C(=O)CO | COCC([O-])C(=O)CO | 290 |
| COCC(O)C(=O)[CH]O | COCC(O)C(=O)[CH-]O | 173 |
| COCC(O)C(=O)C[O] | COCC(O)C(=O)C[O-] | 255 |
| N#CC=NC(=O)[CH]c1ccc(N)cc1 | N#CC=NC(=O)[CH-]c1ccc(N)cc1 | 253 |
| N#CC=NC(=O)Cc1ccc([NH])cc1 | N#CC=NC(=O)Cc1ccc([NH-])cc1 | 223 |
| CC(O)B([O])O | CC(O)B([O-])O | 308 |
| [C]#Cc1cc2cccc(C3CC3)c2[nH]1 | [C-]#Cc1cc2cccc(C3CC3)c2[nH]1 | 299 |
| C#CC1=Cc2cccc(C3CC3)c2[N]1 | C#Cc1cc2cccc(C3CC3)c2[n-]1 | 265 |
| CC(C)([CH]C=O)C(N)=O | CC(C)([CH-]C=O)C(N)=O | 247 |
| CC(C)(CC=O)C([NH])=O | CC(C)(CC=O)C([NH-])=O | 316 |
| COC(C[N]C(C)=O)=NCCl | COC(C[N-]C(C)=O)=NCCl | 309 |
| [CH2]C(=O)NCC(=NCCl)OC | [CH2-]C(=O)NCC(=NCCl)OC | 191 |
| [C]#CCCC(=O)OC(C)=O | [C-]#CCCC(=O)OC(C)=O | 336 |
| C#CC[CH]C(=O)OC(C)=O | C#CC[CH-]C(=O)OC(C)=O | 247 |
| C#CCCC(=O)OC([CH2])=O | C#CCCC(=O)OC([CH2-])=O | 254 |
| NCP([O])(=O)O | NCP(=O)([O-])O | 417 |